Calculated positions (Å), relaxed molecules. Atoms in the order of the SMILES, hydrogens last

## C/N=C(\CS(C)(=O)=O)c1ccc([N+](=O)[O-])cc1

atom x y z
C1 -0.753 -0.055 -3.291
N2 0.172 0.167 -2.204
C3 -0.075 -0.177 -1.004
C4 -1.324 -0.913 -0.546
S5 -2.696 0.191 -0.229
C6 -4.013 -0.928 0.127
O7 -3.007 0.878 -1.446
O8 -2.412 0.933 0.964
C9 0.971 0.102 0.019
C10 0.664 0.220 1.376
C11 1.662 0.487 2.304
C12 2.965 0.619 1.857
N13 4.027 0.890 2.835
O14 5.165 1.026 2.411
O15 3.707 0.962 4.012
C16 3.304 0.507 0.516
C17 2.298 0.251 -0.400
H18 -0.182 -0.398 -4.151
H19 -1.562 -0.757 -3.086
H20 -1.208 0.900 -3.549
H21 -1.662 -1.604 -1.317
H22 -1.141 -1.463 0.374
H23 -4.207 -1.549 -0.743
H24 -3.754 -1.525 0.998
H25 -4.875 -0.302 0.344
H26 -0.360 0.157 1.713
H27 1.442 0.598 3.354
H28 4.332 0.617 0.213
H29 2.520 0.165 -1.452

## C=C(C)COCOCCF

atom x y z
C1 1.487 -1.722 -1.420
C2 1.532 -0.389 -1.377
C3 2.803 0.394 -1.512
C4 0.275 0.410 -1.185
O5 0.329 1.234 -0.016
C6 0.358 0.497 1.170
O7 -0.802 -0.262 1.370
C8 -1.954 0.535 1.567
C9 -3.161 -0.350 1.486
F10 -3.361 -0.762 0.178
H11 0.551 -2.250 -1.303
H12 2.381 -2.311 -1.578
H13 3.665 -0.262 -1.609
H14 2.759 1.045 -2.387
H15 2.947 1.040 -0.646
H16 -0.594 -0.248 -1.139
H17 0.144 1.113 -2.008
H18 0.485 1.236 1.965
H19 1.175 -0.225 1.174
H20 -1.921 1.009 2.557
H21 -2.017 1.316 0.807
H22 -4.050 0.193 1.806
H23 -3.028 -1.242 2.097